Calculated conformers of c1cc2sncc2cc1OCN1CCC[C@@H]2CCCCC[C@@H]2CC1 (isolated molecules, atoms numbered as in the SMILES, hydrogens last, machine-learned potential, ±0.4 kJ/mol)

conformer: shape, energy above the lowest (kJ/mol)
1: C8-C9-O10-C11 16°; C9-O10-C11-N12 60°; O10-C11-N12-C13 -160°, 0.00
2: C8-C9-O10-C11 -3°; C9-O10-C11-N12 -178°; O10-C11-N12-C13 -80°, 7.48
3: C8-C9-O10-C11 171°; C9-O10-C11-N12 -170°; O10-C11-N12-C13 68°, 13.43
4: C8-C9-O10-C11 3°; C9-O10-C11-N12 68°; O10-C11-N12-C13 66°, 14.63
5: C8-C9-O10-C11 179°; C9-O10-C11-N12 -179°; O10-C11-N12-C13 -68°, 17.36